Computed reaction energies (gas phase, 298.15 K, machine-learned potential, ±0.6 kcal/mol)

reaction: type | reaction enthalpy (kcal/mol) | Gibbs energy of reaction (kcal/mol)
- O=C(O)C(=O)CCl + water, O -> O=C(O)C(O)(O)CCl: hydration of the carbonyl group | -10.2 | 1.4
- O=C(O)C(=O)CCl -> O=CCCl + carbon dioxide, O=C=O: loss of carbon dioxide | -8.3 | -19.4
- O=C(O)C(=O)CCl + hydrogen cyanide, C#N -> N#CC(O)(CCl)C(=O)O: addition of hydrogen cyanide to the carbonyl group | -13.7 | -2.3
- O=C(O)C(=O)CCl + methanol, CO -> COC(O)(CCl)C(=O)O: addition of methanol to the carbonyl group | -13.7 | -0.3
- O=C(O)C(=O)CCl + methanol, CO -> COC(=O)C(=O)CCl + water, O: esterification with methanol | -3.5 | -2.7
- O=C(O)C(=O)CCl + chlorine, ClCl -> O=C(O)C(=O)C(Cl)Cl + hydrogen chloride, Cl: chlorination of a saturated carbon | -22.4 | -21.8
- O=C(O)C(=O)CCl + hydrogen, [H][H] -> O=C(O)C(O)CCl: hydrogenation of the C=O bond | -23.3 | -14.4
- O=C(O)C(=O)CCl + methylamine, CN -> CN=C(CCl)C(=O)O + water, O: imine formation with methylamine | -3.9 | -2.8
- CSc1ccncc1S + chlorine, ClCl -> CSc1c(S)cncc1Cl + hydrogen chloride, Cl: chlorination of the aromatic ring | -27.1 | -26.7
- CSc1ccncc1S + hydrogen peroxide, OO -> CS(=O)c1ccncc1S + water, O: oxidation of the sulfur atom with hydrogen peroxide | -49.9 | -47.9
- CSc1ccncc1S + chlorine, ClCl -> CSc1cc(Cl)ncc1S + hydrogen chloride, Cl: chlorination of the aromatic ring | -30.1 | -29.7
- CSc1ccncc1S + nitric acid, O[N+](=O)[O-] -> CSc1cc([N+](=O)[O-])ncc1S + water, O: nitration of the aromatic ring with nitric acid | -28.2 | -26.9
- CSc1ccncc1S + chlorine, ClCl -> Sc1cnccc1SCCl + hydrogen chloride, Cl: chlorination of a saturated carbon | -26.3 | -25.7
- CSc1ccncc1S + nitric acid, O[N+](=O)[O-] -> CSc1c(S)cncc1[N+](=O)[O-] + water, O: nitration of the aromatic ring with nitric acid | -23.7 | -22.4
- C#CC(Cl)CC + chlorine, ClCl -> C#CC(Cl)(Cl)CC + hydrogen chloride, Cl: chlorination of a saturated carbon | -25.1 | -24.3
- C#CC(Cl)CC + hydrogen, [H][H] -> C=CC(Cl)CC: hydrogenation of the C#C bond to C=C | -43.5 | -34.6
- C#CC(Cl)CC + water, O -> C#CC(O)CC + hydrogen chloride, Cl: exchange of chlorine for hydroxyl | 3.9 | 4.4
- C#CC(Cl)CC + methane, C -> acetylene, C#C + CCC(C)Cl: exchange of groups with methane | 2.3 | 2.5
- C#CC(Cl)CC + chlorine, ClCl -> C#CC(Cl)C(C)Cl + hydrogen chloride, Cl: chlorination of a saturated carbon | -29.5 | -28.7
- C#CC(Cl)CC -> C#CC=CC + hydrogen chloride, Cl: loss of hydrogen chloride | 8.8 | -1.9
- COCC1CCO1 + methane, C -> CC1CCO1 + dimethyl ether, COC: exchange of groups with methane | 4.6 | 2.9
- COCC1CCO1 + chlorine, ClCl -> COCC1OCC1Cl + hydrogen chloride, Cl: chlorination of a saturated carbon | -30.0 | -29.7
- COCC1CCO1 + chlorine, ClCl -> ClCOCC1CCO1 + hydrogen chloride, Cl: chlorination of a saturated carbon | -32.8 | -32.2